**Computed tautomers (isolated molecules, 298.15 K, ±0.02 eV)**

| tautomer A | tautomer B | ΔH (A to B) (eV) | ΔG (A to B) (eV) | B at equilibrium (%) |
| --- | --- | --- | --- | --- |
| CS(=O)(=O)N1CCC(Br)CC1=O | CS(=O)(=O)N1CCC(Br)C=C1O | 0.581 | 0.586 | <1 |